Conformers of Nc1ccc([C@H](N)C(=O)NCCO)cc1 (computed, gas phase, atoms numbered as in the SMILES, hydrogens last, ±0.1 kcal/mol)

conformer: shape | ΔE (kcal/mol)
- 1: H16-N1-C2-C3 -27°; C4-C5-C6-N7 -151°; C5-C6-N7-H21 47°; C5-C6-C8-O9 -79°; C6-C8-N10-C11 -170°; hydrogen bond O13-H···O9 1.84 Å | 0.00
- 2: H16-N1-C2-C3 -157°; C4-C5-C6-N7 26°; C5-C6-N7-H21 48°; C5-C6-C8-O9 -80°; C6-C8-N10-C11 -179°; hydrogen bond O13-H···O9 1.85 Å | 0.21
- 3: H16-N1-C2-C3 156°; C4-C5-C6-N7 -147°; C5-C6-N7-H21 45°; C5-C6-C8-O9 -79°; C6-C8-N10-C11 -179°; hydrogen bond O13-H···O9 1.85 Å | 0.23
- 4: H16-N1-C2-C3 -27°; C4-C5-C6-N7 -97°; C5-C6-N7-H21 -35°; C5-C6-C8-O9 -46°; C6-C8-N10-C11 -179°; hydrogen bond N10-H···N7 2.10 Å; hydrogen bond O13-H···O9 1.85 Å | 1.49
- 5: H16-N1-C2-C3 26°; C4-C5-C6-N7 -111°; C5-C6-N7-H21 -157°; C5-C6-C8-O9 145°; C6-C8-N10-C11 -171°; hydrogen bond O13-H···O9 1.86 Å | 1.89